Isomers (calculated, gas phase, 298.15 K)

**C13H20N4O5S (±1.4 kJ/mol)**

isomer: relative enthalpy (kJ/mol)
CC[C@]1(C)OCCCC[C@]1(C(=O)Oc1nccnn1)S(N)(=O)=O: 0
CC[C@]1(C)OCCCC[C@@]1(C(=O)Oc1nccnn1)S(N)(=O)=O: 7

**C7H12F2OS (±0.9 kJ/mol)**

CO[C@H]1CSC[C@H]1CC(F)F: 0
CO[C@H]1CSC[C@@H]1CC(F)F: 1

**C14H27N3O2S (±4 kJ/mol)**

N[C@H]1CCC[C@H]1[C@H](N[C@@]12CCC[C@@H]1CCC2)S(N)(=O)=O: 0
O=S(=O)(N[C@H]1CCCN1)[C@H]1CC[C@@H]2CCNC[C@H]2CC1: 17
CN[C@H]1CCC[C@@H]2O[C@H](CN)S[C@]12OC1(N)CCCC1: 51

**C12H22O (±1 kJ/mol)**

OCC[C@H]1CC[C@@H]2CCCC[C@H]2C1: 0
OCC[C@H]1CC[C@H]2CCCC[C@@H]2C1: 7
OCC[C@H]1CC[C@@H]2CCCC[C@@H]2C1: 11
OCC[C@H]1CC[C@H]2CCCC[C@H]2C1: 35